**Conformers (computed, gas phase, atoms numbered as in the SMILES, hydrogens last, from a machine-learned potential, ±0.4 kJ/mol)**

**CC#C[C@@H](CC=O)CCOC**

conformer: shape | ΔE (kJ/mol)
1: C3-C4-C5-C6 -158°; C4-C5-C6-O7 26°; C3-C4-C8-C9 178°; C4-C8-C9-O10 73°; C8-C9-O10-C11 -175° | 0.0
2: C3-C4-C5-C6 -58°; C4-C5-C6-O7 139°; C3-C4-C8-C9 63°; C4-C8-C9-O10 62°; C8-C9-O10-C11 -177° | 4.4
3: C3-C4-C5-C6 -172°; C4-C5-C6-O7 13°; C3-C4-C8-C9 -63°; C4-C8-C9-O10 -76°; C8-C9-O10-C11 -178° | 4.7
4: C3-C4-C5-C6 -172°; C4-C5-C6-O7 -130°; C3-C4-C8-C9 63°; C4-C8-C9-O10 62°; C8-C9-O10-C11 -178° | 5.4
5: C3-C4-C5-C6 -72°; C4-C5-C6-O7 -9°; C3-C4-C8-C9 -57°; C4-C8-C9-O10 -70°; C8-C9-O10-C11 179° | 7.9

**CC#C[C@@H](CC=O)C[S@](C)=O**

1: C3-C4-C5-C6 -154°; C4-C5-C6-O7 23°; C3-C4-C8-S9 -180°; C4-C8-S9-C10 -180° | 0.0
2: C3-C4-C5-C6 -176°; C4-C5-C6-O7 21°; C3-C4-C8-S9 -84°; C4-C8-S9-C10 58° | 2.9
3: C3-C4-C5-C6 -58°; C4-C5-C6-O7 141°; C3-C4-C8-S9 67°; C4-C8-S9-C10 173° | 3.6
4: C3-C4-C5-C6 -171°; C4-C5-C6-O7 -122°; C3-C4-C8-S9 67°; C4-C8-S9-C10 171° | 3.7
5: C3-C4-C5-C6 -150°; C4-C5-C6-O7 13°; C3-C4-C8-S9 -179°; C4-C8-S9-C10 -75° | 4.8

**CC#C[C@@H](CC=O)Cc1ccc(C)cc1**

1: C3-C4-C5-C6 -170°; C4-C5-C6-O7 7°; C3-C4-C8-C9 -72°; C4-C8-C9-C10 -100° | 0.0
2: C3-C4-C5-C6 -165°; C4-C5-C6-O7 6°; C3-C4-C8-C9 64°; C4-C8-C9-C10 78° | 1.2
3: C3-C4-C5-C6 60°; C4-C5-C6-O7 120°; C3-C4-C8-C9 171°; C4-C8-C9-C10 99° | 2.7
4: C3-C4-C5-C6 -170°; C4-C5-C6-O7 -123°; C3-C4-C8-C9 -61°; C4-C8-C9-C10 88° | 4.7
5: C3-C4-C5-C6 64°; C4-C5-C6-O7 7°; C3-C4-C8-C9 -180°; C4-C8-C9-C10 105° | 4.8

**CC#C[C@@H](CCl)CC=O**

1: C3-C4-C5-Cl6 66°; C3-C4-C7-C8 168°; C4-C7-C8-O9 -5° | 0.0
2: C3-C4-C5-Cl6 -64°; C3-C4-C7-C8 166°; C4-C7-C8-O9 -2° | 5.0
3: C3-C4-C5-Cl6 -173°; C3-C4-C7-C8 61°; C4-C7-C8-O9 125° | 6.0
4: C3-C4-C5-Cl6 -171°; C3-C4-C7-C8 -56°; C4-C7-C8-O9 -112° | 6.9
5: C3-C4-C5-Cl6 179°; C3-C4-C7-C8 144°; C4-C7-C8-O9 -22° | 7.7

**CC#C[C@@H](CO)CC=O**

1: C3-C4-C5-O6 59°; C4-C5-O6-H16 -59°; C3-C4-C7-C8 166°; C4-C7-C8-O9 -4° | 0.0
2: C3-C4-C5-O6 172°; C4-C5-O6-H16 48°; C3-C4-C7-C8 155°; C4-C7-C8-O9 -4°; hydrogen bond O6-H···O9 2.22 Å | 2.6
3: C3-C4-C5-O6 173°; C4-C5-O6-H16 -82°; C3-C4-C7-C8 -69°; C4-C7-C8-O9 -85°; hydrogen bond O6-H···O9 2.20 Å | 3.5
4: C3-C4-C5-O6 60°; C4-C5-O6-H16 -58°; C3-C4-C7-C8 69°; C4-C7-C8-O9 10° | 4.0
5: C3-C4-C5-O6 -57°; C4-C5-O6-H16 55°; C3-C4-C7-C8 166°; C4-C7-C8-O9 -5° | 4.3

**CC#CC[C@@H](C=O)CC=O**

1: C3-C4-C5-C6 -63°; C4-C5-C6-O7 138°; C4-C5-C8-C9 72°; C5-C8-C9-O10 3° | 0.0
2: C3-C4-C5-C6 173°; C4-C5-C6-O7 104°; C4-C5-C8-C9 171°; C5-C8-C9-O10 -4° | 2.5
3: C3-C4-C5-C6 -65°; C4-C5-C6-O7 126°; C4-C5-C8-C9 166°; C5-C8-C9-O10 -16° | 2.7
4: C3-C4-C5-C6 61°; C4-C5-C6-O7 131°; C4-C5-C8-C9 73°; C5-C8-C9-O10 4° | 4.5
5: C3-C4-C5-C6 60°; C4-C5-C6-O7 107°; C4-C5-C8-C9 170°; C5-C8-C9-O10 -7° | 4.7